## Computed geometry and vibrations (isolated molecules, Å, at the energy minimum)

### C=CN1C[C@H]2C[C@]3(C(F)F)CCCC[C@H]3N[C@@H]2[C@@H](C(N)=O)C1, C16H25F2N3O

47
C=CN1C[C@H]2C[C@]3(C(F)F)CCCC[C@H]3N[C@@H]2[C@@H](C(N)=O)C1
C -3.994 3.455 -1.850
C -2.938 2.697 -2.171
N -2.280 1.772 -1.368
C -0.834 1.744 -1.547
C -0.218 0.500 -0.928
C 1.301 0.515 -1.100
C 2.026 -0.547 -0.235
C 2.895 0.153 0.796
F 2.170 1.009 1.569
F 3.841 0.914 0.171
C 2.933 -1.439 -1.099
C 3.586 -2.576 -0.315
C 2.544 -3.421 0.414
C 1.604 -2.570 1.265
C 0.973 -1.468 0.427
N -0.072 -0.788 1.175
C -0.594 0.431 0.545
C -2.108 0.478 0.694
C -2.480 0.479 2.165
N -3.683 -0.084 2.460
O -1.785 1.004 3.015
C -2.684 1.723 0.023
H -4.440 4.079 -2.608
H -4.433 3.471 -0.865
H -2.527 2.751 -3.173
H -0.371 2.634 -1.093
H -0.622 1.775 -2.617
H -0.645 -0.369 -1.439
H 1.669 1.510 -0.843
H 1.550 0.355 -2.151
H 3.420 -0.519 1.470
H 3.687 -0.824 -1.593
H 2.305 -1.866 -1.887
H 4.158 -3.203 -1.000
H 4.307 -2.176 0.401
H 3.033 -4.176 1.031
H 1.946 -3.959 -0.327
H 0.804 -3.184 1.680
H 2.140 -2.142 2.117
H 0.487 -1.972 -0.417
H 0.249 -0.560 2.107
H -0.186 1.320 1.037
H -2.528 -0.408 0.210
H -4.147 -0.674 1.796
H -3.937 -0.157 3.429
H -2.353 2.622 0.566
H -3.772 1.694 0.064

Harmonic vibrations (cm^-1): 25, 38, 55, 70, 88, 106, 125, 128, 147, 182, 191, 213, 235, 253, 270, 285, 296, 298, 315, 333, 344, 362, 374, 414, 432, 474, 489, 495, 518, 531, 549, 565, 593, 611, 623, 639, 664, 715, 747, 771, 813, 828, 830, 844, 866, 872, 899, 908, 928, 950, 960, 974, 991, 997, 1032, 1065, 1067, 1081, 1087, 1090, 1100, 1112, 1116, 1121, 1141, 1147, 1155, 1172, 1179, 1202, 1204, 1214, 1216, 1241, 1252, 1262, 1285, 1296, 1298, 1311, 1319, 1332, 1342, 1352, 1362, 1376, 1376, 1382, 1384, 1387, 1390, 1397, 1401, 1406, 1419, 1427, 1436, 1442, 1467, 1490, 1492, 1494, 1500, 1502, 1505, 1510, 1518, 1628, 1680, 1763, 2943, 2960, 2991, 3017, 3022, 3024, 3028, 3031, 3036, 3037, 3046, 3071, 3078, 3082, 3084, 3086, 3089, 3095, 3126, 3161, 3177, 3265, 3537, 3602, 3741
Zero-point energy: 1074 kJ/mol
Entropy at 298.15 K (vibrations below 60 cm^-1 counted as 60): 608.8 J/(mol K)
Rotational constants (GHz): 0.453, 0.186, 0.161

### C=CN1C[C@H]2C[C@]3(C(F)F)CCCC[C@@H]3N[C@H]2[C@H](C(N)=O)C1, C16H25F2N3O

47
C=CN1C[C@H]2C[C@]3(C(F)F)CCCC[C@@H]3N[C@H]2[C@H](C(N)=O)C1
C 4.957 -1.454 -0.527
C 3.930 -1.287 -1.371
N 2.603 -1.052 -1.035
C 2.344 -0.740 0.364
C 0.867 -0.412 0.639
C 0.590 1.082 0.781
C -0.896 1.377 1.047
C -1.097 2.883 0.936
F -0.294 3.534 1.825
F -0.744 3.335 -0.302
C -1.305 0.929 2.460
C -2.801 1.072 2.736
C -3.619 0.326 1.690
C -3.265 0.800 0.285
C -1.772 0.680 -0.017
N -1.429 -0.741 -0.068
C -0.044 -1.025 -0.414
C 0.351 -0.589 -1.861
C -0.096 -1.722 -2.759
N 0.835 -2.688 -2.995
O -1.233 -1.781 -3.194
C 1.835 -0.241 -1.966
H 4.858 -1.368 0.544
H 5.927 -1.703 -0.925
H 4.092 -1.372 -2.440
H 2.978 0.099 0.685
H 2.644 -1.610 0.950
H 0.607 -0.891 1.584
H 1.190 1.489 1.597
H 0.896 1.607 -0.126
H -2.116 3.214 1.119
H -1.044 -0.123 2.568
H -0.720 1.488 3.192
H -3.091 2.127 2.750
H -3.018 0.685 3.732
H -3.413 -0.742 1.769
H -4.686 0.467 1.870
H -3.578 1.839 0.154
H -3.813 0.224 -0.464
H -1.580 1.178 -0.977
H -2.034 -1.192 -0.748
H 0.075 -2.110 -0.356
H -0.242 0.276 -2.150
H 0.510 -3.535 -3.426
H 1.655 -2.725 -2.411
H 1.985 0.827 -1.770
H 2.202 -0.433 -2.974

Harmonic vibrations (cm^-1): 38, 56, 65, 69, 78, 96, 133, 143, 169, 179, 189, 200, 229, 267, 294, 299, 307, 329, 337, 343, 374, 396, 412, 442, 456, 461, 486, 510, 540, 558, 569, 588, 610, 643, 662, 675, 697, 717, 754, 770, 797, 821, 830, 837, 848, 870, 876, 912, 946, 950, 960, 982, 995, 999, 1007, 1022, 1040, 1047, 1065, 1075, 1092, 1101, 1116, 1125, 1132, 1144, 1161, 1162, 1186, 1194, 1199, 1213, 1226, 1235, 1271, 1277, 1289, 1311, 1314, 1321, 1332, 1334, 1338, 1359, 1364, 1367, 1374, 1384, 1385, 1393, 1396, 1399, 1402, 1408, 1413, 1422, 1428, 1433, 1466, 1483, 1492, 1496, 1498, 1510, 1514, 1520, 1522, 1624, 1680, 1752, 2959, 2980, 2993, 3026, 3031, 3032, 3044, 3045, 3052, 3057, 3069, 3073, 3077, 3089, 3094, 3094, 3102, 3106, 3124, 3158, 3178, 3268, 3495, 3557, 3700
Zero-point energy: 1077 kJ/mol
Entropy at 298.15 K (vibrations below 60 cm^-1 counted as 60): 601.2 J/(mol K)
Rotational constants (GHz): 0.434, 0.206, 0.170

### C=CN1C[C@H]2C[C@]3(C(F)F)CCCC[C@@H]3N[C@H]2[C@@H](C(N)=O)C1, C16H25F2N3O

47
C=CN1C[C@H]2C[C@]3(C(F)F)CCCC[C@@H]3N[C@H]2[C@@H](C(N)=O)C1
C -3.267 -2.837 1.555
C -2.965 -1.730 2.249
N -2.584 -0.491 1.756
C -2.207 -0.389 0.358
C -0.786 -0.907 0.110
C -0.342 -0.829 -1.355
C 0.209 0.517 -1.869
C -0.871 1.528 -2.253
F -1.469 2.148 -1.189
F -1.869 0.936 -2.958
C 0.949 0.266 -3.207
C 2.336 -0.343 -3.064
C 3.188 0.528 -2.155
C 2.545 0.597 -0.779
C 1.131 1.179 -0.811
N 0.567 1.149 0.548
C 0.237 -0.205 1.019
C -0.249 -0.234 2.475
C 0.627 0.402 3.549
N 1.669 1.156 3.129
O 0.380 0.195 4.725
C -1.690 0.276 2.606
H -3.191 -2.901 0.480
H -3.633 -3.701 2.085
H -3.053 -1.741 3.329
H -2.920 -0.944 -0.250
H -2.301 0.656 0.076
H -0.792 -1.965 0.389
H 0.457 -1.560 -1.492
H -1.157 -1.146 -2.010
H -0.458 2.328 -2.868
H 1.069 1.219 -3.731
H 0.312 -0.356 -3.838
H 2.786 -0.435 -4.053
H 2.279 -1.352 -2.650
H 3.272 1.532 -2.583
H 4.200 0.132 -2.071
H 2.529 -0.413 -0.367
H 3.136 1.205 -0.093
H 1.233 2.237 -1.075
H -0.268 1.722 0.567
H 1.165 -0.778 0.987
H -0.288 -1.290 2.760
H 2.187 1.645 3.838
H 1.662 1.474 2.168
H -2.005 0.192 3.644
H -1.759 1.330 2.320

Harmonic vibrations (cm^-1): 38, 48, 56, 82, 87, 118, 129, 148, 167, 181, 193, 206, 235, 274, 294, 316, 326, 330, 356, 376, 379, 393, 426, 438, 457, 469, 496, 510, 532, 566, 578, 594, 610, 646, 650, 690, 708, 714, 754, 784, 806, 808, 823, 844, 852, 867, 897, 920, 928, 953, 961, 969, 987, 995, 1008, 1025, 1038, 1040, 1067, 1080, 1088, 1096, 1119, 1126, 1131, 1141, 1150, 1166, 1168, 1188, 1200, 1205, 1220, 1254, 1275, 1287, 1292, 1309, 1310, 1317, 1329, 1342, 1344, 1356, 1359, 1369, 1373, 1378, 1385, 1389, 1395, 1397, 1402, 1408, 1414, 1417, 1429, 1441, 1463, 1485, 1489, 1492, 1495, 1501, 1507, 1511, 1521, 1616, 1677, 1747, 3006, 3013, 3019, 3023, 3027, 3035, 3038, 3043, 3044, 3062, 3072, 3078, 3080, 3085, 3085, 3088, 3097, 3117, 3146, 3162, 3172, 3261, 3453, 3535, 3676
Zero-point energy: 1077 kJ/mol
Entropy at 298.15 K (vibrations below 60 cm^-1 counted as 60): 594.5 J/(mol K)
Rotational constants (GHz): 0.398, 0.233, 0.180